**Geometry and vibrations, computed (isolated molecules, Å, at the energy minimum)**

**C[Si](C)(C)CSSCCO, C6H16OS2Si**

26
C[Si](C)(C)CSSCCO
H -3.357 -2.023 -1.153
H 3.638 -0.090 -0.265
H 2.445 2.570 0.826
C 3.032 -0.645 0.453
H 1.023 -0.810 3.066
C -3.288 0.074 -1.576
H -0.459 -0.152 2.372
C 0.470 -0.671 2.136
H -1.379 -0.915 -2.784
C 1.902 1.979 1.564
Si 1.480 0.290 0.897
H 1.004 2.534 1.839
H -3.977 0.007 -2.420
C 0.458 0.470 -0.686
H 0.104 -0.520 -0.978
O -1.852 -1.686 -2.452
H -3.838 0.393 -0.692
H 2.529 1.895 2.454
S -0.950 1.565 -0.388
S -2.124 1.390 -2.047
H 0.214 -1.659 1.750
H 3.643 -0.816 1.341
H 1.065 0.876 -1.497
C -2.604 -1.257 -1.336
H -1.978 -1.182 -0.441
H 2.799 -1.617 0.017

Frequencies (harmonic, cm-1): 15, 37, 61, 88, 112, 145, 156, 162, 166, 179, 189, 199, 203, 234, 245, 277, 327, 424, 498, 524, 603, 657, 668, 674, 680, 708, 715, 755, 787, 813, 840, 867, 874, 879, 950, 1037, 1087, 1107, 1141, 1201, 1215, 1290, 1292, 1299, 1304, 1373, 1430, 1440, 1452, 1457, 1459, 1460, 1470, 1470, 1477, 1523, 3010, 3027, 3028, 3028, 3040, 3052, 3093, 3101, 3109, 3110, 3112, 3114, 3114, 3115, 3119, 3757
Zero-point energy: 133.8 kcal/mol
Entropy at 298.15 K (vibrations below 60 cm^-1 counted as 60): 526.6 J/(mol K)
Rotational constants (GHz): 1.313, 0.444, 0.391

**O=[N+]([O-])[C@@](CC(F)(F)F)(Oc1nn[nH]n1)[C@@H](O)c1ccccc1, C11H10F3N5O4**

33
O=[N+]([O-])[C@@](CC(F)(F)F)(Oc1nn[nH]n1)[C@@H](O)c1ccccc1
C -2.509 0.151 -0.642
H -2.744 -0.424 0.246
F 1.067 -3.479 0.387
C -1.030 1.626 -1.838
C 1.536 -0.311 2.559
N 2.419 0.031 4.351
O 0.268 2.038 0.586
N 2.269 -0.940 3.462
H -4.346 -0.352 -1.628
N 1.256 0.962 2.895
F 0.882 -3.436 -1.752
H -0.111 2.191 -1.882
H -1.718 2.272 -3.760
H 0.197 -1.090 -1.644
H -3.831 0.992 -3.643
H -0.885 0.494 1.336
C -3.128 0.952 -2.824
C 0.287 -1.482 -0.636
F 2.484 -2.361 -0.789
C -0.333 0.785 0.435
O 1.097 -0.979 1.488
C -1.938 1.671 -2.889
H 2.949 -0.090 5.198
O 2.937 0.493 0.410
C -1.308 0.853 -0.712
C 1.195 -2.694 -0.683
H 0.655 2.055 1.476
H -0.695 -1.823 -0.315
O 1.913 0.598 -1.501
N 1.994 0.293 -0.327
C -3.416 0.195 -1.695
C 0.744 -0.358 0.278
N 1.845 1.167 4.052

Frequencies (harmonic, cm-1): 28, 44, 55, 59, 70, 76, 84, 106, 116, 160, 175, 209, 242, 243, 260, 267, 307, 323, 381, 394, 397, 413, 431, 520, 527, 540, 561, 576, 610, 626, 639, 671, 677, 689, 713, 714, 733, 766, 772, 832, 851, 862, 864, 870, 931, 941, 993, 1011, 1017, 1021, 1032, 1050, 1070, 1091, 1104, 1134, 1174, 1183, 1185, 1190, 1201, 1202, 1216, 1234, 1275, 1280, 1299, 1326, 1339, 1352, 1370, 1386, 1397, 1424, 1457, 1470, 1490, 1512, 1536, 1573, 1635, 1640, 1655, 3019, 3107, 3162, 3170, 3186, 3197, 3209, 3223, 3638, 3658
Zero-point energy: 145.0 kcal/mol
Entropy at 298.15 K (vibrations below 60 cm^-1 counted as 60): 603.0 J/(mol K)
Rotational constants (GHz): 0.363, 0.220, 0.171

**CC(=O)O/C=N\O, C3H5NO3**

12
CC(=O)O/C=N\O
H -2.408 0.284 0.227
O 0.128 -0.077 -0.186
H 1.918 0.947 0.189
O 1.238 -1.073 -2.225
C -0.421 0.496 0.936
C 1.417 0.261 -0.473
H 1.834 -1.331 -2.931
C -1.826 0.022 1.109
H -2.254 0.478 1.994
O 0.173 1.257 1.643
H -1.834 -1.062 1.198
N 2.035 -0.202 -1.480

Frequencies (harmonic, cm-1): 48, 88, 133, 168, 295, 411, 412, 563, 603, 640, 702, 885, 935, 983, 1017, 1073, 1146, 1245, 1328, 1401, 1413, 1479, 1485, 1731, 1833, 3069, 3144, 3187, 3261, 3845
Zero-point energy: 55.1 kcal/mol
Entropy at 298.15 K (vibrations below 60 cm^-1 counted as 60): 362.3 J/(mol K)
Rotational constants (GHz): 6.807, 1.540, 1.266

**O[C@@H]1CSCC[C@@H]1C[C@@H]1CC[C@@H]2CCCC[C@@H]21, C15H26OS**

43
O[C@@H]1CSCC[C@@H]1C[C@@H]1CC[C@@H]2CCCC[C@@H]21
C -1.206 1.202 -2.270
C 0.076 0.932 3.090
H -2.097 -0.471 -3.314
H -0.247 -3.141 1.426
H 2.036 0.061 -2.703
H 0.055 -3.197 3.900
C -1.862 0.580 -3.494
H -1.872 -1.976 3.055
H 0.355 -1.189 -4.047
C 0.836 -1.309 1.110
H 1.456 -3.243 1.843
H 0.899 0.463 3.630
C 1.127 0.566 -3.038
H 0.387 2.757 1.892
O 1.523 1.888 -3.361
H -1.904 1.130 -1.433
C 0.115 0.533 -1.886
H -1.174 -0.862 0.516
C 0.580 -2.594 1.889
H -0.429 1.589 3.797
C -0.890 -0.138 2.546
H 1.123 -1.539 0.081
C 0.226 -2.278 3.337
C -0.083 1.033 0.635
H 1.682 1.588 1.765
H 1.718 0.708 -0.474
C -0.388 -0.393 1.117
H 0.926 2.218 -0.844
H 1.075 -1.775 3.809
S -0.826 0.686 -4.972
H -1.880 0.321 2.463
C -1.015 -1.393 3.404
C 0.736 1.162 -0.640
H 1.378 -0.151 -5.055
H -1.230 -1.112 4.438
H -2.791 1.091 -3.745
H -1.032 2.266 -2.449
C 0.599 1.689 1.851
C 0.614 -0.155 -4.279
H -1.048 1.530 0.492
H 1.689 -0.789 1.559
H -0.090 -0.526 -1.683
H 0.851 2.238 -3.958

Frequencies (harmonic, cm-1): 23, 41, 65, 102, 119, 145, 176, 186, 209, 224, 267, 282, 306, 326, 347, 361, 398, 415, 451, 457, 496, 528, 566, 585, 609, 650, 655, 683, 746, 781, 787, 813, 833, 849, 857, 867, 891, 912, 916, 932, 958, 973, 987, 1007, 1015, 1032, 1045, 1057, 1060, 1070, 1086, 1092, 1100, 1114, 1131, 1148, 1159, 1167, 1196, 1202, 1218, 1233, 1239, 1245, 1269, 1276, 1281, 1285, 1301, 1309, 1310, 1321, 1328, 1339, 1346, 1351, 1354, 1363, 1370, 1376, 1381, 1389, 1401, 1408, 1412, 1416, 1432, 1460, 1472, 1486, 1489, 1489, 1491, 1496, 1499, 1508, 1520, 2995, 3007, 3009, 3012, 3017, 3020, 3023, 3027, 3029, 3032, 3036, 3038, 3043, 3052, 3057, 3061, 3066, 3070, 3073, 3078, 3079, 3086, 3106, 3106, 3116, 3737
Zero-point energy: 246.3 kcal/mol
Entropy at 298.15 K (vibrations below 60 cm^-1 counted as 60): 530.3 J/(mol K)
Rotational constants (GHz): 0.909, 0.195, 0.188

**O[C@@H]1CSCC[C@@H]1C[C@@H]1CC[C@H]2CCCC[C@@H]21, C15H26OS**

43
O[C@@H]1CSCC[C@@H]1C[C@@H]1CC[C@H]2CCCC[C@@H]21
H -0.424 -3.424 1.291
C 0.626 3.857 -0.621
H 1.808 1.135 -0.026
H 0.893 4.780 -1.137
H 2.148 2.750 -1.696
C 1.668 -3.390 1.779
H -1.153 4.334 0.520
H -0.904 -0.801 -1.156
S 2.206 -4.525 0.477
H 3.010 -2.567 -0.660
C 1.100 2.642 -1.412
H -1.412 4.298 -1.212
C -0.305 1.445 0.323
H -0.760 -0.089 1.787
H -2.420 2.578 1.571
O -0.100 -3.615 -1.400
C -2.582 2.087 0.607
H 0.951 -1.982 -1.915
H -3.523 2.458 0.198
H 2.466 -2.667 1.960
C -1.061 0.155 0.766
C -1.379 2.348 -0.286
C 0.907 1.341 -0.610
H -1.610 1.965 -1.288
H 1.557 -3.998 2.675
H 0.023 1.949 1.239
C -0.894 3.795 -0.394
H 0.790 0.511 -1.308
C -2.557 0.567 0.763
H 0.059 -4.384 -0.839
H -3.082 0.216 1.651
H -1.665 -1.782 0.062
H 0.071 -2.052 2.267
H 2.521 -3.864 -1.765
C 0.472 -1.824 0.165
C 0.884 -2.654 -1.055
H 1.146 3.877 0.340
C 0.368 -2.683 1.426
H 0.531 2.588 -2.343
H -3.047 0.111 -0.100
H 1.271 -1.091 0.324
C 2.243 -3.316 -0.866
C -0.840 -1.083 -0.101

Frequencies (harmonic, cm-1): 28, 39, 49, 91, 116, 124, 183, 190, 209, 237, 267, 278, 292, 327, 350, 357, 395, 417, 446, 451, 475, 518, 535, 577, 596, 627, 656, 681, 740, 747, 796, 828, 849, 862, 868, 874, 896, 908, 925, 934, 965, 969, 986, 994, 1016, 1033, 1048, 1066, 1080, 1091, 1092, 1102, 1117, 1124, 1132, 1139, 1153, 1171, 1192, 1206, 1218, 1224, 1233, 1244, 1258, 1284, 1288, 1294, 1304, 1310, 1319, 1324, 1326, 1337, 1342, 1347, 1355, 1362, 1367, 1372, 1379, 1386, 1391, 1399, 1405, 1411, 1430, 1460, 1472, 1486, 1490, 1491, 1494, 1500, 1506, 1507, 1515, 2983, 2999, 3017, 3020, 3023, 3026, 3027, 3028, 3030, 3032, 3033, 3035, 3037, 3039, 3050, 3063, 3067, 3074, 3075, 3086, 3087, 3090, 3096, 3107, 3115, 3739
Zero-point energy: 246.2 kcal/mol
Entropy at 298.15 K (vibrations below 60 cm^-1 counted as 60): 533.9 J/(mol K)
Rotational constants (GHz): 0.860, 0.204, 0.187